Conformers (calculated, gas phase, atoms numbered as in the SMILES, hydrogens last, ±0.004 eV):

FC(F)(F)[C@@H]1CC[C@H]1C1CC1:

{"conformer": "1", "shape": "F1-C2-C5-C6 -67°; C7-C8-C9-C10 -95°", "delta_e_ev": 0.000}
{"conformer": "2", "shape": "F1-C2-C5-C6 175°; C7-C8-C9-C10 141°", "delta_e_ev": 0.045}

FC(F)(F)[C@@H]1CC[C@@H]1C1CCC1:

{"conformer": "1", "shape": "F1-C2-C5-C6 169°; C7-C8-C9-C10 71°", "delta_e_ev": 0.000}
{"conformer": "2", "shape": "F1-C2-C5-C6 -71°; C7-C8-C9-C10 178°", "delta_e_ev": 0.005}
{"conformer": "3", "shape": "F1-C2-C5-C6 -73°; C7-C8-C9-C10 -39°", "delta_e_ev": 0.041}
{"conformer": "4", "shape": "F1-C2-C5-C6 176°; C7-C8-C9-C10 175°", "delta_e_ev": 0.044}
{"conformer": "5", "shape": "F1-C2-C5-C6 169°; C7-C8-C9-C10 74°", "delta_e_ev": 0.048}

FC(F)(F)[C@@H]1CC[C@@H]1S:

{"conformer": "1", "shape": "F1-C2-C5-C6 173°; C7-C8-S9-H16 -53°", "delta_e_ev": 0.000}
{"conformer": "2", "shape": "F1-C2-C5-C6 -69°; C7-C8-S9-H16 176°", "delta_e_ev": 0.048}
{"conformer": "3", "shape": "F1-C2-C5-C6 169°; C7-C8-S9-H16 74°", "delta_e_ev": 0.076}
{"conformer": "4", "shape": "F1-C2-C5-C6 -74°; C7-C8-S9-H16 -49°", "delta_e_ev": 0.080}